## Calculated conformers (isolated molecules, atoms numbered as in the SMILES, hydrogens last, ±0.4 kJ/mol)

### CN[C@H]1Cc2snnc21

| conformer | shape | ΔE (kJ/mol) |
| --- | --- | --- |
| 1 | C1-N2-C3-C4 -171° | 0.0 |
| 2 | C1-N2-C3-C4 -69° | 1.4 |
| 3 | C1-N2-C3-C4 69° | 3.5 |
| 4 | C1-N2-C3-C4 -168° | 4.2 |

### C[C@H]1CCCC[C@H](OC[C@H]2C[C@@H](O)[C@H](C#Cc3ccncn3)C2)C1

| conformer | shape | ΔE (kJ/mol) |
| --- | --- | --- |
| 1 | C6-C7-O8-C9 171°; C7-O8-C9-C10 -170°; O8-C9-C10-C11 -57°; C11-C12-O13-H44 31°; hydrogen bond O13-H···O8 1.87 Å | 0.0 |
| 2 | C6-C7-O8-C9 64°; C7-O8-C9-C10 172°; O8-C9-C10-C11 -63°; C11-C12-O13-H44 -179° | 11.2 |
| 3 | C6-C7-O8-C9 158°; C7-O8-C9-C10 174°; O8-C9-C10-C11 -64°; C11-C12-O13-H44 -178° | 14.4 |
| 4 | C6-C7-O8-C9 164°; C7-O8-C9-C10 -173°; O8-C9-C10-C11 -64°; C11-C12-O13-H44 57°; hydrogen bond O13-H···O8 1.87 Å | 19.8 |
| 5 | C6-C7-O8-C9 81°; C7-O8-C9-C10 176°; O8-C9-C10-C11 -62°; C11-C12-O13-H44 178° | 20.7 |

### C[C@H]1CCCC[C@H](OC[C@@H]2C[C@H](C#Cc3ccncn3)[C@H](O)C2)C1

| conformer | shape | ΔE (kJ/mol) |
| --- | --- | --- |
| 1 | C6-C7-O8-C9 82°; C7-O8-C9-C10 -169°; O8-C9-C10-C11 63°; C12-C21-O22-H48 -81°; hydrogen bond O22-H···O8 1.88 Å | 0.0 |
| 2 | C6-C7-O8-C9 64°; C7-O8-C9-C10 166°; O8-C9-C10-C11 -61°; C12-C21-O22-H48 56° | 2.0 |
| 3 | C6-C7-O8-C9 159°; C7-O8-C9-C10 173°; O8-C9-C10-C11 -61°; C12-C21-O22-H48 57° | 2.6 |
| 4 | C6-C7-O8-C9 160°; C7-O8-C9-C10 -174°; O8-C9-C10-C11 -176°; C12-C21-O22-H48 58° | 3.9 |

### CS[C@H]1C[C@H]1CO

| conformer | shape | ΔE (kJ/mol) |
| --- | --- | --- |
| 1 | C1-S2-C3-C4 -152°; C4-C5-C6-O7 18°; C5-C6-O7-H17 62° | 0.0 |
| 2 | C1-S2-C3-C4 70°; C4-C5-C6-O7 151°; C5-C6-O7-H17 -67° | 0.8 |
| 3 | C1-S2-C3-C4 -148°; C4-C5-C6-O7 -80°; C5-C6-O7-H17 55° | 4.3 |
| 4 | C1-S2-C3-C4 74°; C4-C5-C6-O7 -85°; C5-C6-O7-H17 57° | 5.7 |

### CS[C@H]1C[C@@H]1CO

| conformer | shape | ΔE (kJ/mol) |
| --- | --- | --- |
| 1 | C1-S2-C3-C4 -145°; C4-C5-C6-O7 -153°; C5-C6-O7-H17 53° | 0.0 |
| 2 | C1-S2-C3-C4 75°; C4-C5-C6-O7 -153°; C5-C6-O7-H17 51° | 1.0 |
| 3 | C1-S2-C3-C4 -144°; C4-C5-C6-O7 -152°; C5-C6-O7-H17 -174° | 1.7 |
| 4 | C1-S2-C3-C4 -145°; C4-C5-C6-O7 81°; C5-C6-O7-H17 -51° | 1.9 |
| 5 | C1-S2-C3-C4 76°; C4-C5-C6-O7 -32°; C5-C6-O7-H17 -176° | 4.5 |

### CCO[C@]1(C(N)=O)C[C@H]2NC[C@H](F)[C@H]2O1

| conformer | shape | ΔE (kJ/mol) |
| --- | --- | --- |
| 1 | C1-C2-O3-C4 166°; C2-O3-C4-C5 -77°; O3-C4-C5-N6 -17°; C4-C5-N6-H21 -1°; hydrogen bond N10-H···O7 2.19 Å | 0.0 |
| 2 | C1-C2-O3-C4 105°; C2-O3-C4-C5 -166°; O3-C4-C5-N6 16°; C4-C5-N6-H21 178°; hydrogen bond N10-H···O7 2.06 Å | 0.7 |
| 3 | C1-C2-O3-C4 -177°; C2-O3-C4-C5 -58°; O3-C4-C5-N6 133°; C4-C5-N6-H21 -4° | 3.2 |
| 4 | C1-C2-O3-C4 -173°; C2-O3-C4-C5 -56°; O3-C4-C5-N6 137°; C4-C5-N6-H21 -176° | 3.2 |